Geometry and vibrations, computed (isolated molecules, Å, at the energy minimum)

**CP(C)C[P@@H]c1ccc([N+](=O)[O-])cc1, C9H13NO2P2**

Frequencies (harmonic, cm-1): 29, 35, 47, 72, 103, 117, 162, 189, 196, 226, 244, 263, 289, 304, 306, 346, 411, 489, 517, 528, 621, 636, 665, 693, 704, 724, 736, 760, 773, 830, 844, 857, 866, 866, 884, 903, 948, 968, 986, 998, 1035, 1114, 1119, 1125, 1135, 1168, 1203, 1311, 1315, 1330, 1339, 1385, 1413, 1420, 1465, 1467, 1476, 1481, 1519, 1581, 1631, 1645, 2411, 3017, 3023, 3025, 3075, 3110, 3111, 3126, 3139, 3177, 3198, 3232, 3233
Zero-point energy: 5.622 eV
Entropy at 298.15 K (vibrations below 60 cm^-1 counted as 60): 520.7 J/(mol K)
Rotational constants (GHz): 1.010, 0.284, 0.254

27
CP(C)C[P@@H]c1ccc([N+](=O)[O-])cc1
H -0.76 -2.20 1.05
P 1.95 -1.73 -0.11
C -1.18 -0.52 2.30
H 0.52 0.45 -4.07
O -2.62 1.05 3.97
C -0.16 -0.39 -3.91
H -2.16 -0.85 2.61
H 0.89 2.13 2.78
C -0.39 -1.26 1.44
O -1.10 2.59 4.00
H -1.15 -0.11 -4.29
H 1.98 0.02 -1.80
C 0.55 1.19 2.39
H -0.75 0.86 -0.40
H 1.94 -1.59 -2.49
C -0.70 0.70 2.75
P -0.32 -0.82 -2.13
H 0.05 1.59 -1.81
N -1.54 1.51 3.65
C -0.69 0.87 -1.49
H 0.19 -1.25 -4.47
H 1.10 -2.86 -0.23
H -1.67 1.17 -1.87
C 0.87 -0.81 1.04
H 2.32 0.77 1.27
C 1.34 0.41 1.54
C 1.49 -0.95 -1.73

**CP(C)[P@@H]CB(O)O, C3H11BO2P2**

Frequencies (harmonic, cm-1): 29, 48, 65, 136, 158, 190, 219, 227, 246, 274, 346, 430, 463, 509, 580, 638, 680, 692, 720, 748, 794, 800, 832, 865, 891, 926, 970, 1034, 1053, 1065, 1150, 1314, 1330, 1369, 1413, 1446, 1467, 1468, 1477, 1483, 2396, 3024, 3029, 3030, 3101, 3113, 3118, 3121, 3124, 3818, 3844
Zero-point energy: 4.046 eV
Entropy at 298.15 K (vibrations below 60 cm^-1 counted as 60): 443.2 J/(mol K)
Rotational constants (GHz): 2.344, 0.817, 0.735

19
CP(C)[P@@H]CB(O)O
B -0.46 2.13 -0.68
H 0.96 1.64 -2.25
C 0.45 -2.86 0.61
O -0.24 3.21 0.11
H 0.52 -3.31 1.60
H 1.59 -0.94 -1.95
H -0.32 0.68 1.69
P 1.01 -1.11 0.70
H 1.10 -3.42 -0.06
H 1.68 1.52 -0.65
O -1.75 1.80 -0.99
H -0.58 -2.95 0.25
H -0.44 -0.81 2.61
P 0.40 -0.50 -1.33
H -1.07 3.64 0.35
H -1.81 1.00 -1.51
H -1.39 -0.63 1.12
C 0.78 1.31 -1.22
C -0.43 -0.40 1.60

**CP(C)[P@@H]CCc1ccccc1, C10H16P2**

Frequencies (harmonic, cm-1): 12, 29, 44, 72, 112, 165, 185, 194, 199, 228, 252, 282, 355, 374, 411, 464, 492, 566, 628, 641, 681, 686, 713, 720, 746, 763, 801, 832, 862, 889, 914, 921, 948, 966, 970, 989, 1005, 1013, 1020, 1051, 1094, 1157, 1174, 1199, 1216, 1238, 1303, 1313, 1328, 1336, 1358, 1376, 1456, 1466, 1468, 1476, 1480, 1486, 1494, 1533, 1632, 1654, 2395, 3025, 3027, 3028, 3036, 3073, 3095, 3114, 3117, 3119, 3126, 3163, 3171, 3184, 3193, 3206
Zero-point energy: 6.354 eV
Entropy at 298.15 K (vibrations below 60 cm^-1 counted as 60): 495.4 J/(mol K)
Rotational constants (GHz): 1.361, 0.392, 0.348

28
CP(C)[P@@H]CCc1ccccc1
H 1.96 0.31 3.84
C 1.09 0.56 3.23
H -3.15 -3.62 -0.95
H 2.88 2.71 0.68
C -2.68 -1.82 -2.01
C 2.62 2.32 1.66
C 0.02 1.62 -1.09
H -1.95 -0.02 -2.92
H -3.61 -1.80 -2.56
H 0.62 1.46 3.63
C 0.46 0.30 -1.72
P 1.64 0.77 1.48
H 0.66 -1.86 -0.07
C -1.74 -0.81 -2.21
H -0.93 1.95 -1.52
H 3.55 2.09 2.19
H 0.75 2.41 -1.32
H -0.98 0.49 0.88
H 2.07 3.09 2.21
C -2.42 -2.84 -1.11
H -1.01 -3.65 0.29
C -0.53 -0.81 -1.52
P -0.23 1.68 0.75
H 1.43 -0.00 -1.31
C -1.22 -2.86 -0.41
H 0.39 -0.27 3.29
H 0.60 0.46 -2.79
C -0.28 -1.85 -0.62

**CP(C)[P@@H]C[Si](C)(C)C, C6H18P2Si**

Frequencies (harmonic, cm-1): 22, 32, 58, 84, 129, 148, 162, 167, 173, 180, 189, 199, 206, 217, 233, 241, 273, 280, 474, 590, 623, 664, 676, 680, 702, 706, 717, 735, 762, 767, 784, 831, 848, 862, 876, 884, 903, 925, 968, 1082, 1111, 1288, 1289, 1296, 1311, 1326, 1418, 1457, 1460, 1461, 1466, 1468, 1470, 1471, 1476, 1478, 1480, 2383, 3020, 3024, 3025, 3026, 3026, 3028, 3079, 3107, 3108, 3110, 3111, 3112, 3113, 3114, 3116, 3121, 3124
Zero-point energy: 6.108 eV
Entropy at 298.15 K (vibrations below 60 cm^-1 counted as 60): 529.8 J/(mol K)
Rotational constants (GHz): 1.938, 0.417, 0.401

27
CP(C)[P@@H]C[Si](C)(C)C
H -3.06 -0.10 -2.25
C 0.38 2.66 2.38
H -2.63 -1.57 -3.12
C 0.40 -2.10 -2.00
H -1.73 -0.08 -3.40
H 0.04 -2.96 -2.57
H 1.07 -2.47 -1.22
C -1.92 -2.21 -0.00
C 3.02 1.73 2.28
H -0.05 1.12 -1.20
H -1.26 0.88 0.07
H 0.28 1.93 3.18
H -1.25 -2.46 0.82
H -0.59 2.79 1.89
H 0.98 -1.47 -2.68
H -2.78 -1.68 0.42
C -0.41 0.41 -0.45
P 0.89 0.09 0.83
P 1.64 2.14 1.13
H 1.94 -0.27 -0.06
H 0.67 3.62 2.79
Si -1.04 -1.16 -1.27
H 3.41 2.65 2.70
H 2.70 1.07 3.09
C -2.23 -0.68 -2.63
H 3.82 1.25 1.72
H -2.28 -3.13 -0.45

**CP(C)[P@@H]Cc1ccncc1, C8H13NP2**

Frequencies (harmonic, cm-1): 33, 52, 68, 107, 136, 182, 198, 208, 222, 264, 297, 341, 385, 459, 495, 550, 675, 682, 687, 710, 729, 755, 794, 828, 835, 856, 884, 886, 909, 930, 972, 979, 1003, 1008, 1091, 1093, 1135, 1208, 1240, 1260, 1273, 1314, 1329, 1368, 1446, 1465, 1466, 1472, 1477, 1480, 1530, 1607, 1645, 2380, 3027, 3029, 3055, 3114, 3116, 3120, 3128, 3131, 3171, 3173, 3190, 3197
Zero-point energy: 5.260 eV
Entropy at 298.15 K (vibrations below 60 cm^-1 counted as 60): 467.4 J/(mol K)
Rotational constants (GHz): 1.517, 0.540, 0.475

24
CP(C)[P@@H]Cc1ccncc1
P 1.69 -0.07 0.89
H -1.91 -2.05 1.00
C -2.26 0.03 -0.76
H 0.31 -1.53 2.70
C -0.98 -1.67 0.59
H 2.82 -0.41 3.03
H -2.93 0.18 0.07
C 1.26 1.59 0.22
C -1.23 -0.91 -0.67
H 0.81 2.23 0.98
H 3.49 0.96 2.13
H 1.97 1.15 3.03
H -3.21 1.49 -2.01
H 0.43 -1.74 -1.77
N -1.61 0.64 -2.99
C -0.39 -1.04 -1.78
H 0.01 -0.35 -3.77
H 0.58 1.49 -0.62
P -0.24 -0.52 1.87
H 2.18 2.06 -0.15
C 2.56 0.46 2.42
C -2.41 0.77 -1.92
C -0.63 -0.25 -2.90
H -0.31 -2.51 0.40

**C[P@@H]B(O)O, CH6BO2P**

Frequencies (harmonic, cm-1): 53, 138, 155, 293, 368, 474, 502, 595, 619, 676, 719, 793, 918, 1003, 1023, 1031, 1297, 1330, 1399, 1477, 1484, 2400, 3055, 3142, 3152, 3831, 3892
Zero-point energy: 2.220 eV
Entropy at 298.15 K (vibrations below 60 cm^-1 counted as 60): 343.7 J/(mol K)
Rotational constants (GHz): 6.422, 2.681, 2.001

11
C[P@@H]B(O)O
H -0.14 -0.11 -1.92
H -1.33 1.46 -0.06
H 0.15 2.06 0.70
C -0.30 1.74 -0.24
H -0.11 -1.45 2.20
P 0.73 0.36 -0.91
H 0.58 -2.56 -0.86
O 0.36 -2.37 0.06
O 0.02 -0.68 1.63
H -0.26 2.58 -0.94
B 0.31 -1.04 0.35